Geometry and vibrations of C=C[C@@H](S/C=C\S)C1CCC1, C9H14S2, calculated (isolated molecules, Å, at the energy minimum)

25
C9H14S2
C 0.68 0.54 -2.71
C 0.43 -0.38 -1.77
C 0.05 -0.05 -0.37
S -1.64 -0.66 0.01
C -2.57 0.33 -1.09
C -3.83 0.72 -0.84
S -4.78 0.42 0.59
C 0.98 -0.68 0.64
C 0.87 -0.28 2.12
C 2.41 -0.30 2.20
C 2.45 -0.19 0.66
H 0.96 0.25 -3.71
H 0.61 1.60 -2.49
H 0.49 -1.43 -2.01
H 0.04 1.04 -0.22
H -2.10 0.58 -2.02
H -4.36 1.29 -1.59
H -3.79 -0.12 1.31
H 0.95 -1.77 0.54
H 0.31 -0.93 2.79
H 0.48 0.74 2.21
H 2.90 0.48 2.78
H 2.78 -1.27 2.53
H 3.19 -0.77 0.11
H 2.50 0.85 0.34

Vibrational wavenumbers, cm⁻¹: 22, 50, 73, 84, 86, 132, 158, 190, 260, 268, 280, 355, 405, 432, 445, 541, 613, 667, 678, 711, 771, 789, 819, 828, 910, 919, 937, 938, 950, 964, 980, 995, 1017, 1058, 1097, 1152, 1169, 1197, 1208, 1212, 1252, 1258, 1263, 1273, 1290, 1298, 1319, 1340, 1388, 1460, 1482, 1490, 1516, 1602, 1684, 2674, 3041, 3053, 3057, 3062, 3071, 3119, 3125, 3137, 3141, 3154, 3169, 3196, 3236
Zero-point energy: 541 kJ/mol
Entropy at 298.15 K (vibrations below 60 cm^-1 counted as 60): 479.8 J/(mol K)
Rotational constants (GHz): 1.343, 0.422, 0.338